Calculated tautomeric equilibria (isolated molecules, 298.15 K, ±0.4 kcal/mol):

tautomer A,tautomer B,ΔH (A to B) (kcal/mol),ΔG (A to B) (kcal/mol),B at equilibrium (%)
C#CCC(=O)CCOC,C#CCC(O)=CCOC,7.3,8.2,<1
C#CC=C(O)CCOC,C#CCC(O)=CCOC,4.2,4.7,<1